Geometry and vibrations (computed, isolated molecules, Å, at the energy minimum)

C=CCC[C@@]1(F)SC[C@H]1C(=O)[C@@H](CN)NCO, C11H19FN2O2S:

Frequencies (harmonic, cm-1): 22, 24, 41, 64, 68, 78, 100, 110, 126, 145, 170, 179, 204, 215, 222, 224, 230, 257, 295, 330, 362, 369, 408, 432, 484, 531, 540, 560, 565, 658, 697, 714, 746, 766, 790, 824, 868, 928, 933, 938, 953, 968, 982, 1002, 1013, 1022, 1026, 1055, 1063, 1082, 1084, 1100, 1135, 1150, 1164, 1165, 1178, 1212, 1222, 1235, 1269, 1289, 1294, 1323, 1325, 1336, 1338, 1349, 1368, 1396, 1423, 1427, 1446, 1458, 1478, 1490, 1502, 1517, 1521, 1527, 1662, 1692, 1770, 3019, 3025, 3032, 3041, 3054, 3061, 3072, 3091, 3098, 3099, 3107, 3145, 3154, 3165, 3237, 3506, 3564, 3594, 3828
Zero-point energy: 188.9 kcal/mol
Entropy at 298.15 K (vibrations below 60 cm^-1 counted as 60): 604.4 J/(mol K)
Rotational constants (GHz): 0.479, 0.324, 0.230

36
C11H19FN2O2S
H 0.9508 0.2472 0.8150
H 2.0988 -1.3354 2.0164
H -0.5276 1.2903 -2.2704
H 0.7813 0.3825 -4.0985
C 0.1782 0.5198 -1.9617
C 1.2315 1.1953 -1.0600
C 2.9640 1.0250 0.7656
H -1.3260 -1.5283 2.9103
C 3.4817 0.2670 1.9511
H 3.7707 1.1303 0.0343
H -3.6893 -0.1544 0.0712
O -3.1872 -0.8860 2.2677
N -1.2750 -1.1681 0.9017
C -0.6030 -0.6040 -1.3338
H -3.2351 1.5773 -1.4903
H 1.4947 -0.8587 -3.0345
H 2.7079 2.0400 1.0791
C -2.9864 -0.3139 -0.7458
H 2.0224 -0.6105 -0.2784
C -1.5578 -0.2574 -0.1929
H 4.3560 0.6939 2.4299
H -3.1475 -1.3188 -1.1382
H -1.4616 -2.1265 0.6425
S 2.3851 1.3584 -2.4756
C -1.7550 -0.8300 2.1900
H -1.4168 0.1822 2.4284
H -3.9343 0.4357 -2.4007
F 0.7910 2.4121 -0.5687
C 1.7627 0.3823 0.0962
C 1.1377 0.1650 -3.0974
H -3.4432 -0.7643 3.1851
N -3.1114 0.6400 -1.8517
C 2.9682 -0.8582 2.4481
H -1.3497 0.7592 0.1562
H 3.4157 -1.3350 3.3078
O -0.4914 -1.7539 -1.6975

C=CCC[C@@H]1CC[C@@]2(O)[C@@H]1[C@@H](CO)[C@H](CNC(C)=O)[C@@H]2Br, C16H26BrNO3:

Frequencies (harmonic, cm-1): 19, 42, 49, 56, 66, 69, 83, 101, 104, 131, 149, 165, 176, 179, 191, 214, 228, 248, 296, 307, 328, 337, 362, 386, 413, 414, 419, 442, 450, 482, 525, 542, 575, 604, 626, 636, 648, 654, 668, 703, 739, 776, 814, 842, 854, 873, 893, 914, 924, 932, 945, 968, 993, 1009, 1014, 1019, 1026, 1047, 1055, 1061, 1064, 1068, 1092, 1110, 1116, 1131, 1142, 1162, 1168, 1196, 1210, 1223, 1230, 1244, 1250, 1261, 1270, 1278, 1286, 1294, 1304, 1315, 1320, 1330, 1341, 1351, 1363, 1366, 1372, 1383, 1389, 1395, 1410, 1417, 1421, 1427, 1451, 1458, 1480, 1485, 1489, 1489, 1494, 1499, 1514, 1526, 1559, 1693, 1718, 3001, 3004, 3012, 3019, 3028, 3044, 3050, 3056, 3060, 3061, 3074, 3076, 3100, 3101, 3114, 3118, 3124, 3127, 3131, 3141, 3147, 3148, 3232, 3667, 3685, 3778
Zero-point energy: 256.5 kcal/mol
Entropy at 298.15 K (vibrations below 60 cm^-1 counted as 60): 656.6 J/(mol K)
Rotational constants (GHz): 0.308, 0.180, 0.134

47
C16H26BrNO3
H -0.6698 -3.6338 1.7067
H 1.6300 -0.7087 -1.6335
H -1.0447 -5.3679 0.0633
H 0.5564 -1.9225 -2.3153
C -0.8606 1.2653 1.6664
H 2.5543 3.8019 -1.1793
C -0.4776 -0.1137 -1.8716
C 0.1306 1.2853 -1.9910
H -1.7645 0.0981 -3.3015
H -1.6653 -2.1395 -0.6947
O 2.5862 2.2489 1.5507
C 0.3396 -1.7058 -0.1611
H 0.2403 3.8153 -0.9427
N 2.1741 3.3181 -0.3876
C -1.7149 -1.7635 1.3942
Br -1.1287 2.5013 -2.9037
O -1.1286 -0.5739 -3.0342
C 4.4770 3.0995 0.3649
C 0.7402 3.1277 -0.2637
C -1.1599 -1.4664 0.0085
H -1.1325 -1.2418 2.1514
H -1.7444 1.9774 -0.1012
C 0.6338 -1.1467 -1.5557
H -2.7469 -1.4030 1.4603
H 4.6948 3.6354 -0.5560
C -2.5389 -4.0790 0.7981
O 0.2749 0.6037 2.1845
C -2.0878 -5.0786 0.0415
H 1.1263 1.0467 -0.1647
H -2.7439 -5.6328 -0.6140
H 1.0463 1.1752 2.0604
H 4.8494 3.6713 1.2117
H -1.7381 0.7959 2.1074
H 0.8821 -1.1644 0.6146
H -0.8688 2.3087 1.9974
C -1.6959 -3.2613 1.7247
H 1.0198 1.3198 -2.6139
H 0.4618 3.3973 0.7540
C 3.0071 2.8490 0.5671
C -0.9735 1.2385 0.1435
C 0.3242 1.6893 -0.5407
H 4.9935 2.1426 0.3574
H -2.4280 0.0235 -0.9063
H -3.5908 -3.8132 0.7449
C -1.3842 -0.0700 -0.6014
H 0.6056 -2.7598 -0.0870
H -2.0598 -3.3895 2.7473

C=CCC[C@@H]1CC[C@@]2(O)[C@H]1[C@H](CO)[C@H](CNC(C)=O)[C@H]2Br, C16H26BrNO3:

Frequencies (harmonic, cm-1): 22, 38, 42, 55, 66, 68, 75, 103, 113, 124, 141, 156, 172, 193, 212, 243, 251, 260, 270, 300, 322, 329, 350, 384, 402, 430, 439, 465, 512, 536, 568, 588, 610, 613, 639, 645, 656, 706, 727, 738, 760, 772, 819, 823, 867, 890, 899, 909, 922, 935, 955, 981, 994, 1003, 1011, 1014, 1016, 1019, 1042, 1048, 1064, 1069, 1099, 1116, 1125, 1137, 1144, 1166, 1179, 1193, 1207, 1215, 1222, 1246, 1249, 1265, 1273, 1279, 1290, 1304, 1311, 1319, 1320, 1326, 1332, 1348, 1352, 1362, 1368, 1376, 1389, 1399, 1412, 1418, 1426, 1452, 1458, 1479, 1480, 1484, 1488, 1494, 1496, 1504, 1505, 1514, 1576, 1695, 1720, 3002, 3004, 3026, 3030, 3042, 3045, 3047, 3049, 3059, 3062, 3068, 3074, 3075, 3087, 3104, 3131, 3131, 3134, 3142, 3143, 3154, 3169, 3234, 3507, 3602, 3642
Zero-point energy: 256.8 kcal/mol
Entropy at 298.15 K (vibrations below 60 cm^-1 counted as 60): 652.7 J/(mol K)
Rotational constants (GHz): 0.254, 0.204, 0.128

47
C16H26BrNO3
O 1.0252 1.2381 0.8516
H 5.1616 -1.8401 2.3308
C -3.6040 1.6933 1.7744
C -2.4339 0.6343 -1.7829
H -3.4149 -1.2526 -0.0057
C -3.6224 2.9819 1.4382
H -3.2395 3.7441 2.1011
H -3.4285 0.2217 -1.9589
H -2.5138 1.7169 -1.8614
H 1.5171 -0.4421 1.9398
C -0.1874 -0.1346 -1.9780
H 0.6209 1.2763 -0.8374
C 2.9047 -0.6539 -0.7378
H -0.1856 -0.0110 1.9121
H -4.5577 0.9940 0.0080
Br 0.3926 -2.7451 -3.1453
H -1.5207 1.1204 0.1335
C -2.9820 -0.3954 0.5188
C 0.4319 -1.0763 0.1815
H 0.2120 -2.0059 0.7128
H -2.5215 -0.7885 1.4319
O 0.4170 1.1380 -1.7811
N 3.6739 -1.0535 0.4289
C -1.9132 0.2318 -0.3643
C -4.0981 0.5781 0.9071
O 3.6776 0.9587 1.4732
H -3.1870 1.4061 2.7354
H -1.7680 -0.8586 -3.2482
H -1.2354 0.7840 -3.6400
C 4.0629 -0.2047 1.4050
H 4.6230 -0.5449 3.4221
C 5.0100 -0.7680 2.4316
H 1.6836 -0.6514 -2.9651
C 1.5661 -1.3870 -0.8716
C 0.7153 -0.0758 1.2979
H 4.0636 -1.9791 0.4393
H -1.2277 -1.6661 -1.0176
C -0.7720 -0.7184 -0.7068
H -4.8768 0.0257 1.4386
H 5.9670 -0.2609 2.3264
H 3.4974 -0.8839 -1.6252
H 1.9702 1.3794 1.0305
H 1.7933 -2.4525 -0.8221
H -4.0213 3.3046 0.4850
C -1.4215 0.0843 -2.8282
H 2.7802 0.4227 -0.7020
C 0.9658 -1.0845 -2.2761

C=CCCOB(OCCO)c1nnns1, C7H12BN3O3S:

Frequencies (harmonic, cm-1): 22, 29, 37, 53, 80, 102, 122, 132, 146, 182, 215, 245, 291, 334, 339, 415, 430, 485, 520, 540, 601, 615, 644, 648, 660, 689, 745, 864, 879, 894, 910, 932, 937, 989, 1005, 1014, 1032, 1045, 1081, 1103, 1128, 1144, 1190, 1248, 1258, 1269, 1283, 1299, 1323, 1338, 1366, 1380, 1402, 1417, 1456, 1459, 1464, 1474, 1486, 1508, 1516, 1534, 1696, 3012, 3032, 3062, 3065, 3091, 3098, 3120, 3121, 3139, 3147, 3236, 3707
Zero-point energy: 130.8 kcal/mol
Entropy at 298.15 K (vibrations below 60 cm^-1 counted as 60): 530.7 J/(mol K)
Rotational constants (GHz): 0.620, 0.444, 0.291

27
C7H12BN3O3S
H -0.9041 1.0559 -2.0399
C 0.5288 2.0558 -0.7945
H -1.8274 3.6082 -0.5694
H 2.1170 -2.1694 1.5273
O 2.7416 -1.8712 0.8526
C -0.1113 -0.6449 1.8117
O 0.2840 1.3290 0.4102
B 0.3456 -0.0201 0.4271
C -0.7064 2.0668 -1.6813
C 2.3437 -2.4088 -0.3868
S -1.2628 0.1104 2.7999
H -0.4760 2.6855 -2.5529
O 0.6535 -0.7170 -0.6849
H 0.6481 -2.4741 -1.7007
C -1.9089 2.6034 -0.9713
N -0.3076 -2.0035 3.5606
H 1.3744 1.6187 -1.3237
N 0.2971 -1.7692 2.3675
N -1.1560 -1.1202 3.9255
H -3.8798 2.3457 -0.2677
H 2.4948 -3.4927 -0.4301
H -3.1476 0.9141 -1.1788
H 0.2393 -2.6207 0.0178
C -3.0377 1.9198 -0.7934
C 0.8907 -2.1212 -0.6996
H 0.7880 3.0664 -0.4842
H 2.9790 -1.9466 -1.1409

C=CCCO[C@@H]1Cc2n[nH]nc2[C@@H]2OCC[C@]12B(OC)OC=C, C15H22BN3O4:

Frequencies (harmonic, cm-1): 16, 26, 35, 42, 50, 63, 66, 80, 83, 96, 125, 144, 162, 174, 177, 191, 218, 233, 246, 272, 292, 299, 308, 323, 358, 379, 420, 452, 479, 499, 530, 535, 609, 628, 680, 690, 700, 712, 716, 749, 755, 779, 838, 848, 874, 878, 891, 904, 932, 933, 956, 978, 980, 990, 1002, 1015, 1028, 1042, 1046, 1071, 1094, 1097, 1117, 1137, 1154, 1166, 1171, 1183, 1187, 1191, 1195, 1213, 1223, 1235, 1246, 1248, 1257, 1278, 1284, 1293, 1318, 1331, 1335, 1350, 1363, 1365, 1372, 1388, 1394, 1396, 1405, 1433, 1434, 1459, 1462, 1482, 1496, 1499, 1505, 1520, 1523, 1524, 1535, 1537, 1563, 1693, 1694, 2989, 2996, 3028, 3044, 3044, 3048, 3053, 3068, 3072, 3090, 3096, 3099, 3125, 3136, 3137, 3138, 3164, 3168, 3182, 3229, 3273, 3681
Zero-point energy: 234.2 kcal/mol
Entropy at 298.15 K (vibrations below 60 cm^-1 counted as 60): 672.2 J/(mol K)
Rotational constants (GHz): 0.418, 0.194, 0.165

45
C15H22BN3O4
C 2.2138 2.2826 -2.4460
H -2.0954 -0.5303 2.3929
C 3.0554 0.6602 1.5491
C -3.3894 0.1971 0.8524
B 0.4338 -0.5147 -1.0592
N -5.3197 0.1872 0.0893
H -0.9850 -3.4077 -1.5562
C 4.1062 1.3374 1.0893
H 2.5330 2.0723 3.0627
H 2.6537 -1.7333 -2.6979
O 1.2554 -1.5812 -1.1816
H -0.2427 -2.5917 0.5465
C -1.1644 -2.1280 0.2060
H -2.2508 1.2203 2.3379
H 1.6787 0.4320 -3.3247
H 2.0837 2.9545 -1.6112
C -2.1862 0.3243 1.7206
C -3.3666 -0.2104 -0.4886
C -2.1295 -0.5529 -1.2646
H -2.5746 -3.4864 -0.7716
H 2.0653 0.4099 3.4216
C -0.9448 -0.6903 -0.2872
H 4.7285 0.9444 0.2978
H -1.9588 0.1979 -2.0371
H 0.0892 1.7770 2.9025
C 0.7421 1.4272 2.0957
N -4.6506 0.4489 1.2037
C -1.7412 -2.8309 -1.0255
H 0.7807 2.2014 1.3210
C 2.6049 -1.5487 -1.6262
C 1.5736 1.1210 -2.4966
H -0.9488 1.3593 0.3078
H 2.8735 2.5617 -3.2515
O 0.2484 0.2264 1.5339
H 2.8102 -0.3051 1.1218
H 4.3741 2.3047 1.4954
H 3.1327 -2.3447 -1.1078
C 2.1386 1.1536 2.6255
C -0.9617 0.3823 0.8074
O -2.2022 -1.8066 -1.9202
N -4.6151 -0.2046 -0.9587
H -1.8850 -2.1547 1.0227
O 0.6752 0.7531 -1.5349
H 3.0798 -0.5958 -1.3999
H -6.3177 0.2813 0.0438

C=CCCO[C@@H]1Cc2n[nH]nc2[C@H]2OCC[C@]21B(OC)OC=C, C15H22BN3O4:

Frequencies (harmonic, cm-1): 20, 32, 36, 52, 59, 67, 69, 80, 94, 113, 122, 143, 166, 180, 184, 216, 228, 242, 244, 257, 282, 295, 329, 357, 388, 397, 427, 440, 474, 491, 522, 567, 621, 637, 646, 679, 694, 707, 714, 730, 742, 791, 831, 843, 871, 878, 905, 922, 939, 944, 955, 960, 988, 988, 1002, 1008, 1013, 1024, 1046, 1061, 1065, 1089, 1112, 1126, 1144, 1164, 1178, 1183, 1196, 1196, 1199, 1214, 1223, 1225, 1252, 1253, 1274, 1280, 1299, 1301, 1325, 1328, 1336, 1337, 1348, 1369, 1374, 1391, 1394, 1406, 1411, 1417, 1434, 1459, 1465, 1482, 1490, 1504, 1511, 1515, 1523, 1535, 1540, 1555, 1569, 1694, 1696, 3016, 3030, 3035, 3040, 3047, 3052, 3059, 3079, 3089, 3094, 3101, 3113, 3120, 3131, 3137, 3145, 3148, 3169, 3207, 3235, 3272, 3684
Zero-point energy: 234.6 kcal/mol
Entropy at 298.15 K (vibrations below 60 cm^-1 counted as 60): 666.5 J/(mol K)
Rotational constants (GHz): 0.368, 0.209, 0.158

45
C15H22BN3O4
H 1.3481 2.5647 1.9503
C -1.7616 1.1948 -1.3176
C -1.3164 1.4497 -4.8044
H 3.3081 1.1561 -1.3946
C -0.8149 -0.5856 -0.0369
N -1.8811 -0.7325 3.9524
H -2.3737 2.0678 -1.0898
H -3.7328 -1.3813 4.4925
H -0.0572 2.3034 -1.9543
O 2.2919 1.2329 0.6844
C -1.3727 2.0580 -3.6205
H -0.7591 0.5307 -4.9336
C 2.7783 0.3200 -1.8276
N -3.3792 -1.5922 2.4961
C 1.6239 -1.9024 2.5297
O 1.0455 -0.7639 3.1824
C -0.7214 1.5444 -2.3756
C 0.0116 -0.2200 2.3670
H -0.4753 -0.9179 -1.0209
H -1.9391 2.9795 -3.5284
H -1.8353 -2.4793 0.1349
H 3.1148 2.5121 2.0170
H 1.5197 -2.4575 0.4153
H 1.5318 -2.7707 3.1806
H -2.8960 -1.1274 -0.2029
H -0.1095 0.6717 -2.6074
H 3.7497 0.3409 -3.6694
B 1.5436 0.2026 0.2399
H 2.6850 -1.6965 2.3705
C 3.0019 -0.1344 -3.0559
C -2.2705 -1.2669 1.8315
H 0.0423 -2.7593 1.3369
C 0.8809 -2.0742 1.2086
H 2.1699 1.2041 2.7605
C -2.0239 -1.4308 0.3764
C 2.2161 1.9078 1.9333
C 0.3745 -0.6439 0.9315
C -1.3417 -0.7401 2.7328
O -1.1627 0.7980 -0.0943
H -1.8146 1.8568 -5.6722
H 2.4516 -0.9748 -3.4521
N -3.0788 -1.2529 3.7426
H -2.4286 0.4123 -1.6928
O 1.8348 -0.2609 -1.0278
H 0.0220 0.8575 2.5120